Computed dissociation curves of Cc1ccccc1 and Oc1ccccn1, C···H (isolated molecules, molecules kept rigid in the shapes that they have in contact, zero with the same shapes far apart, machine-learned potential, ±0.004 eV)

distance (Å): energy (eV)
2.08: -0.138
2.28: -0.216
2.48: -0.234
2.68: -0.223
2.88: -0.199
3.18: -0.157
3.48: -0.121
3.98: -0.075
4.48: -0.046
5.48: -0.018
6.48: -0.007
8.48: -0.002